## Proton affinities (computed, isolated molecules, 298.15 K, from a machine-learned potential, ±0.5 kcal/mol)

### CSc1nc(O)co1

ion formed: atom; proton affinity (kcal/mol)
CSc1[nH+]c(O)co1: N; 214.2
C[SH+]c1nc(O)co1: S; 185.1
CSc1nc([OH2+])co1: O; 170.6

### CSc1nc(S)co1

CSc1[nH+]c(S)co1: N; 216.3
CSc1nc([SH2+])co1: S; 185.6
C[SH+]c1nc(S)co1: S; 184.3

### Cc1coc(C(=O)O)n1

Cc1coc(C(=O)O)[nH+]1: N; 210.7
Cc1coc(C(O)=[OH+])n1: O; 195.2
Cc1coc(C(=O)[OH2+])n1: O; 174.5

### Cc1coc(C(C)C)n1

Cc1coc(C(C)C)[nH+]1: N; 223.1

### Cc1coc(C)n1

Cc1coc(C)[nH+]1: N; 220.2

### Cc1coc(C=O)n1

Cc1coc(C=O)[nH+]1: N; 209.0
Cc1coc(C=[OH+])n1: O; 195.1

### Cc1coc(CN)n1

Cc1coc(CN)[nH+]1: N; 225.3
Cc1coc(C[NH3+])n1: N; 218.4

### Cc1coc(Cl)n1

Cc1coc(Cl)[nH+]1: N; 210.2

### Cc1coc(N(C)C)n1

Cc1coc(N(C)C)[nH+]1: N; 230.6
Cc1coc([NH+](C)C)n1: N; 211.5

### Cc1coc(O)n1

Cc1coc(O)[nH+]1: N; 215.8
Cc1coc([OH2+])n1: O; 159.0

### Cc1coc([N+](=O)[O-])n1

Cc1coc([N+](=O)[O-])[nH+]1: N; 198.7

### Cc1cocn1

Cc1coc[nH+]1: N; 213.3